Electron affinities of radicals (calculated, isolated molecules, 298.15 K, ±0.5 kcal/mol)

radical,anion,electron affinity (kcal/mol)
C=CCO[C](C=C)S(C)(=O)=O,C=CCO[C-](C=C)S(C)(=O)=O,44.1
[CH2]S(=O)(=O)C(C=C)OCC=C,C=CCOC(C=C)S([CH2-])(=O)=O,55.6